Heats of reaction, computed (isolated molecules, 298.15 K, from a machine-learned potential, ±2 kJ/mol):

| reaction | type | ΔH (kJ/mol) | ΔG (kJ/mol) |
| --- | --- | --- | --- |
| CCCNCCl = CCC=NCCl + [H][H] (hydrogen) | reverse of the hydrogenation of the C=N bond | 107 | 71 |
| CCC=NCO + Cl (hydrogen chloride) = CCC=NCCl + O (water) | reverse of the exchange of chlorine for hydroxyl | -12 | -13 |
| NC(=O)CO + N#N (nitrogen) = [N-]=[N+]=CC(N)=O + O (water) | reverse of the exchange of diazo nitrogen for water | 224 | 222 |
| C=[N+]=[N-] (diazomethane) + CC(N)=O (acetamide) = [N-]=[N+]=CC(N)=O + C (methane) | reverse of the exchange of groups with methane | -32 | -21 |
| C=CC(O)CC(C(C)O)C(F)(F)F = C=CC(O)CC(C=C)C(F)(F)F + O (water) | reverse of the addition of water to the C=C bond | 46 | -8 |
| C=CC(CC(O)C1CC=CCC1)C(F)(F)F = C=CC(O)CC(C=C)C(F)(F)F + C=CC=C (1,3-butadiene) | reverse of the Diels-Alder reaction with 1,3-butadiene | 165 | 101 |